## Tautomeric equilibria (computed, gas phase, 298.15 K, ±0.011 to 0.03 eV)

tautomer A: tautomer B, ΔH (A to B) (eV), ΔG (A to B) (eV), B at equilibrium (%)
CC(C)CC=CN: CC(C)CCC=N, -0.046, -0.051, 88
Oc1cccnc1Cc1ccccc1: O=C1CC=CNC1=Cc1ccccc1, 0.822, 0.782, <1
Oc1cccnc1Cc1ccccc1: OC1=CC=CNC1=Cc1ccccc1, 0.807, 0.800, <1
Oc1cccnc1Cc1ccccc1: O=C1CC=CN=C1Cc1ccccc1, 0.899, 0.864, <1
N#CCC=S: N#CC=CS, -0.282, -0.262, >99
C=CC=C(CC(C)=O)C(=O)C(F)(F)F: C=CC=C(C=C(C)O)C(=O)C(F)(F)F, 0.465, 0.480, <1
C=CC=C(CC(C)=O)C(=O)C(F)(F)F: C=CCC(=CC(=C)O)C(=O)C(F)(F)F, 0.764, 0.816, <1
C=CC=C(CC(C)=O)C(=O)C(F)(F)F: C=CC=C(CC(=C)O)C(=O)C(F)(F)F, 0.478, 0.527, <1
C=CC=C(CC(C)=O)C(=O)C(F)(F)F: CC=CC(=CC(C)=O)C(=O)C(F)(F)F, 0.036, 0.038, 19
ON=Cc1ccno1: O=NCc1ccno1, 0.781, 0.734, <1
ON=Cc1ccno1: O=NC=C1C=CNO1, 1.469, 1.468, <1
ON=Cc1ccno1: ON=C=C1C=CNO1, 2.210, 2.159, <1
Nc1cccc2sncc12: N=c1cccc2s[nH]cc1-2, 1.569, 1.550, <1
COC(=O)CS(=O)(=O)NCN: COC(O)=CS(=O)(=O)NCN, 0.796, 0.787, <1
NCc1oc(N)cc1[N+](=O)[O-]: N=C1CC([N+](=O)[O-])=C(CN)O1, 0.154, 0.167, <1